## Computed bond strengths (isolated molecules, 298.15 K, some bonds left out, from a machine-learned potential, ±0.5 kcal/mol)

### CCc1cccc(-c2ccccc2)n1

bond	radicals formed	bond dissociation enthalpy (kcal/mol)
C-C	methyl radical ([CH3]) + [CH2]c1cccc(-c2ccccc2)n1	79.1
C-C	ethyl radical ([CH2]C) + [c]1cccc(-c2ccccc2)n1	98.7
C-C	CCc1ccc[c]n1 + phenyl radical ([c]1ccccc1)	113.8
C-H	[CH2]Cc1cccc(-c2ccccc2)n1 + hydrogen atom ([H])	101.9
C-H	CCc1[c]ccc(-c2ccccc2)n1 + hydrogen atom ([H])	113.2
C-H	CCc1c[c]cc(-c2ccccc2)n1 + hydrogen atom ([H])	111.8
C-H	CCc1cc[c]c(-c2ccccc2)n1 + hydrogen atom ([H])	112.0
C-H	CCc1cccc(-c2[c]cccc2)n1 + hydrogen atom ([H])	111.4
C-H	CCc1cccc(-c2c[c]ccc2)n1 + hydrogen atom ([H])	112.5
C-H	CCc1cccc(-c2cc[c]cc2)n1 + hydrogen atom ([H])	112.8

### CCc1cccc(C(=O)O)n1

bond	radicals formed	bond dissociation enthalpy (kcal/mol)
C-C	methyl radical ([CH3]) + [CH2]c1cccc(C(=O)O)n1	79.3
C-C	ethyl radical ([CH2]C) + O=C(O)c1ccc[c]n1	101.1
C-C	CCc1ccc[c]n1 + O=[C]O	102.6
C-O	CCc1cccc([C]=O)n1 + hydroxyl radical ([OH])	112.9
C-H	[CH2]Cc1cccc(C(=O)O)n1 + hydrogen atom ([H])	102.0
C-H	C[CH]c1cccc(C(=O)O)n1 + hydrogen atom ([H])	87.9
C-H	CCc1[c]ccc(C(=O)O)n1 + hydrogen atom ([H])	113.7
C-H	CCc1c[c]cc(C(=O)O)n1 + hydrogen atom ([H])	112.5
C-H	CCc1cc[c]c(C(=O)O)n1 + hydrogen atom ([H])	116.1
O-H	CCc1cccc(C([O])=O)n1 + hydrogen atom ([H])	112.6

### CCc1cccc(C(C)(C)C)n1

bond	radicals formed	bond dissociation enthalpy (kcal/mol)
C-C	methyl radical ([CH3]) + [CH2]c1cccc(C(C)(C)C)n1	79.2
C-C	ethyl radical ([CH2]C) + CC(C)(C)c1ccc[c]n1	98.2
C-C	CCc1ccc[c]n1 + tert-butyl radical (C[C](C)C)	95.6
C-C	CCc1cccc([C](C)C)n1 + methyl radical ([CH3])	76.2
C-H	[CH2]Cc1cccc(C(C)(C)C)n1 + hydrogen atom ([H])	101.8
C-H	C[CH]c1cccc(C(C)(C)C)n1 + hydrogen atom ([H])	87.8
C-H	CCc1[c]ccc(C(C)(C)C)n1 + hydrogen atom ([H])	113.0
C-H	CCc1c[c]cc(C(C)(C)C)n1 + hydrogen atom ([H])	111.4
C-H	CCc1cc[c]c(C(C)(C)C)n1 + hydrogen atom ([H])	112.0
C-H	[CH2]C(C)(C)c1cccc(CC)n1 + hydrogen atom ([H])	102.2

### CCc1cccc(C(C)C)n1

bond	radicals formed	bond dissociation enthalpy (kcal/mol)
C-C	methyl radical ([CH3]) + [CH2]c1cccc(C(C)C)n1	79.1
C-C	ethyl radical ([CH2]C) + CC(C)c1ccc[c]n1	98.5
C-C	CCc1ccc[c]n1 + isopropyl radical (C[CH]C)	97.6
C-C	C[CH]c1cccc(CC)n1 + methyl radical ([CH3])	77.3
C-H	[CH2]Cc1cccc(C(C)C)n1 + hydrogen atom ([H])	101.9
C-H	C[CH]c1cccc(C(C)C)n1 + hydrogen atom ([H])	87.7
C-H	CCc1[c]ccc(C(C)C)n1 + hydrogen atom ([H])	113.0
C-H	CCc1c[c]cc(C(C)C)n1 + hydrogen atom ([H])	111.6
C-H	CCc1cc[c]c(C(C)C)n1 + hydrogen atom ([H])	113.1
C-H	CCc1cccc([C](C)C)n1 + hydrogen atom ([H])	86.7
C-H	[CH2]C(C)c1cccc(CC)n1 + hydrogen atom ([H])	102.3

### CCc1cccc(C(F)(F)F)n1

bond	radicals formed	bond dissociation enthalpy (kcal/mol)
C-C	methyl radical ([CH3]) + [CH2]c1cccc(C(F)(F)F)n1	79.5
C-C	ethyl radical ([CH2]C) + FC(F)(F)c1ccc[c]n1	100.3
C-C	CCc1ccc[c]n1 + F[C](F)F	104.4
C-F	CCc1cccc([C](F)F)n1 + fluorine atom ([F])	119.3
C-H	[CH2]Cc1cccc(C(F)(F)F)n1 + hydrogen atom ([H])	102.0
C-H	C[CH]c1cccc(C(F)(F)F)n1 + hydrogen atom ([H])	87.7
C-H	CCc1[c]ccc(C(F)(F)F)n1 + hydrogen atom ([H])	113.4
C-H	CCc1c[c]cc(C(F)(F)F)n1 + hydrogen atom ([H])	112.5
C-H	CCc1cc[c]c(C(F)(F)F)n1 + hydrogen atom ([H])	114.7

### CCc1cccc(C(N)=O)n1

bond	radicals formed	bond dissociation enthalpy (kcal/mol)
C-C	methyl radical ([CH3]) + [CH2]c1cccc(C(N)=O)n1	79.2
C-C	ethyl radical ([CH2]C) + NC(=O)c1ccc[c]n1	99.8
C-C	CCc1ccc[c]n1 + N[C]=O	99.7
C-N	CCc1cccc([C]=O)n1 + amino radical ([NH2])	104.7
C-H	[CH2]Cc1cccc(C(N)=O)n1 + hydrogen atom ([H])	101.9
C-H	C[CH]c1cccc(C(N)=O)n1 + hydrogen atom ([H])	88.0
C-H	CCc1[c]ccc(C(N)=O)n1 + hydrogen atom ([H])	113.3
C-H	CCc1c[c]cc(C(N)=O)n1 + hydrogen atom ([H])	112.1
C-H	CCc1cc[c]c(C(N)=O)n1 + hydrogen atom ([H])	115.8
N-H	CCc1cccc(C([NH])=O)n1 + hydrogen atom ([H])	116.1